# Geometry and vibrations of O=S(=O)(c1cn[nH]c1)c1cnc2[nH]ccc2c1, C10H8N4O2S (computed, isolated molecules, Å, at the energy minimum)

25
O=S(=O)(c1cn[nH]c1)c1cnc2[nH]ccc2c1 C10H8N4O2S
H 4.417 -0.390 -1.127
H -2.915 1.517 -2.144
O -1.775 1.248 2.068
N -3.863 -1.313 -0.814
N 2.016 0.853 -1.113
H -2.952 -1.364 1.065
C 2.913 -1.405 1.526
C 1.960 -0.515 0.936
C -2.551 0.425 -0.227
N -3.816 -0.384 -1.791
C 4.000 -1.414 0.700
H 0.336 1.998 -1.444
C 0.685 -0.056 1.250
C -3.048 0.676 -1.488
S -1.499 1.465 0.680
H -4.351 -0.533 -2.626
C 2.544 -0.016 -0.255
H 4.926 -1.955 0.788
H 0.152 -0.358 2.141
O -1.591 2.767 0.089
C -3.090 -0.825 0.144
C 0.799 1.274 -0.786
N 3.780 -0.579 -0.375
C 0.114 0.845 0.363
H 2.809 -1.963 2.440

Vibrational wavenumbers, cm⁻¹: 23, 39, 45, 118, 140, 174, 231, 238, 273, 324, 345, 368, 423, 433, 486, 498, 548, 569, 582, 610, 619, 656, 658, 689, 720, 739, 790, 803, 846, 882, 890, 905, 938, 946, 953, 959, 991, 1046, 1086, 1101, 1109, 1160, 1169, 1210, 1225, 1270, 1303, 1307, 1330, 1370, 1373, 1384, 1425, 1432, 1455, 1494, 1517, 1546, 1575, 1616, 1645, 3195, 3204, 3258, 3268, 3276, 3280, 3677, 3678
Zero-point energy: 113.6 kcal/mol
Entropy at 298.15 K (vibrations below 60 cm^-1 counted as 60): 482.5 J/(mol K)
Rotational constants (GHz): 0.884, 0.261, 0.250